Conformers (calculated, gas phase, atoms numbered as in the SMILES, hydrogens last, ±0.1 kcal/mol)

CP(C)[C@H]1c2ccccc2S[C@H]1N[C@@H]1CCCCCO1

| conformer | shape | energy above the lowest (kcal/mol) |
| --- | --- | --- |
| 1 | C1-P2-C4-C5 78°; S11-C12-N13-C14 -63°; C12-N13-C14-C15 -176° | 0.00 |
| 2 | C1-P2-C4-C5 -174°; S11-C12-N13-C14 -81°; C12-N13-C14-C15 -180° | 0.37 |
| 3 | C1-P2-C4-C5 -32°; S11-C12-N13-C14 -87°; C12-N13-C14-C15 -179° | 2.22 |
| 4 | C1-P2-C4-C5 87°; S11-C12-N13-C14 -58°; C12-N13-C14-C15 -59° | 3.58 |
| 5 | C1-P2-C4-C5 87°; S11-C12-N13-C14 -62°; C12-N13-C14-C15 -85° | 5.22 |

CP(C)[C@H]1c2ccccc2S[C@@H]1N[C@H]1CCCCCO1

| conformer | shape | energy above the lowest (kcal/mol) |
| --- | --- | --- |
| 1 | C1-P2-C4-C5 61°; S11-C12-N13-C14 -64°; C12-N13-C14-C15 168° | 0.00 |
| 2 | C1-P2-C4-C5 166°; S11-C12-N13-C14 -52°; C12-N13-C14-C15 156° | 0.64 |
| 3 | C1-P2-C4-C5 -38°; S11-C12-N13-C14 86°; C12-N13-C14-C15 -177° | 1.11 |
| 4 | C1-P2-C4-C5 -72°; S11-C12-N13-C14 85°; C12-N13-C14-C15 -174° | 1.59 |
| 5 | C1-P2-C4-C5 66°; S11-C12-N13-C14 164°; C12-N13-C14-C15 -176° | 2.14 |

Clc1ccc([C@H]2CC[C@@H]2c2ccc(Cl)cc2)cc1

| conformer | shape | energy above the lowest (kcal/mol) |
| --- | --- | --- |
| 1 | C4-C5-C6-C7 -50°; C8-C9-C10-C11 -168° | 0.00 |
| 2 | C4-C5-C6-C7 -51°; C8-C9-C10-C11 26° | 0.03 |
| 3 | C4-C5-C6-C7 136°; C8-C9-C10-C11 -45° | 0.09 |
| 4 | C4-C5-C6-C7 -125°; C8-C9-C10-C11 -125° | 0.44 |

Clc1ccc([C@@H]2CC[C@@H]2c2ccc(Cl)cc2)cc1

| conformer | shape | energy above the lowest (kcal/mol) |
| --- | --- | --- |
| 1 | C4-C5-C6-C7 27°; C8-C9-C10-C11 -170° | 0.00 |
| 2 | C4-C5-C6-C7 -22°; C8-C9-C10-C11 -50° | 0.19 |

CC(C)(C)c1ccc(C(N)=O)s1

| conformer | shape | energy above the lowest (kcal/mol) |
| --- | --- | --- |
| 1 | C1-C2-C5-C6 -120°; C7-C8-C9-N10 -8°; C8-C9-N10-H24 -21° | 0.00 |
| 2 | C1-C2-C5-C6 -120°; C7-C8-C9-N10 -179°; C8-C9-N10-H24 -1° | 0.05 |

C=C[C@H](OC(=O)CC(C)C)B(O)O

| conformer | shape | energy above the lowest (kcal/mol) |
| --- | --- | --- |
| 1 | C1-C2-C3-O4 -138°; C2-C3-O4-C5 -81°; C3-O4-C5-O6 3°; O4-C5-C7-C8 -150°; C5-C7-C8-C9 66° | 0.00 |
| 2 | C1-C2-C3-O4 -132°; C2-C3-O4-C5 -79°; C3-O4-C5-O6 1°; O4-C5-C7-C8 -119°; C5-C7-C8-C9 -174° | 0.15 |
| 3 | C1-C2-C3-O4 -111°; C2-C3-O4-C5 -75°; C3-O4-C5-O6 -4°; O4-C5-C7-C8 -116°; C5-C7-C8-C9 -175° | 1.68 |
| 4 | C1-C2-C3-O4 -142°; C2-C3-O4-C5 161°; C3-O4-C5-O6 4°; O4-C5-C7-C8 -102°; C5-C7-C8-C9 -69°; hydrogen bond O12-H···O6 1.90 Å | 1.90 |
| 5 | C1-C2-C3-O4 7°; C2-C3-O4-C5 180°; C3-O4-C5-O6 1°; O4-C5-C7-C8 -71°; C5-C7-C8-C9 176° | 2.69 |